## Conformers of OB(O)[C@@H]1CC[C@@]2(/C=N\c3ccnc(C(F)F)n3)CCC[C@H]12 (computed, isolated molecules, atoms numbered as in the SMILES, hydrogens last, machine-learned potential, ±0.1 kcal/mol)

{"conformer": "1", "shape": "H23-O1-B2-O3 0°; O1-B2-O3-H24 -172°; O1-B2-C4-C5 -171°; C6-C7-C8-N9 15°; C8-N9-C10-C11 102°; hydrogen bond O3-H···N18 1.96 Å", "relative_energy_kcal_per_mol": 0.00}
{"conformer": "2", "shape": "H23-O1-B2-O3 179°; O1-B2-O3-H24 0°; O1-B2-C4-C5 178°; C6-C7-C8-N9 48°; C8-N9-C10-C11 -122°", "relative_energy_kcal_per_mol": 3.37}
{"conformer": "3", "shape": "H23-O1-B2-O3 -1°; O1-B2-O3-H24 -1°; O1-B2-C4-C5 173°; C6-C7-C8-N9 47°; C8-N9-C10-C11 -124°", "relative_energy_kcal_per_mol": 6.23}
{"conformer": "4", "shape": "H23-O1-B2-O3 -1°; O1-B2-O3-H24 -1°; O1-B2-C4-C5 172°; C6-C7-C8-N9 45°; C8-N9-C10-C11 -120°", "relative_energy_kcal_per_mol": 6.98}